Geometry (calculated, isolated molecules, Å, at the energy minimum)

20
C6H9NO3S
H 1.7796 2.2034 0.9630
C -0.2962 0.7304 -1.2201
H -0.4260 -1.5296 3.5310
S -1.3014 -1.1239 1.3882
C -0.4192 -1.5529 -0.0860
H -0.2220 -2.6173 -0.1424
O 1.8053 1.8396 -1.5269
H 0.4000 -1.2081 -1.9502
C -0.0474 -1.7187 2.5297
O -0.7308 0.3315 -3.5500
C -0.0884 -0.7502 -1.0986
H 0.8746 -1.1700 2.3515
H 0.2277 1.3998 1.1803
O -1.3400 0.3581 1.5448
H -0.5497 2.2090 -2.8525
N 0.9867 1.7150 0.5895
C -0.5396 1.1249 -2.6637
H 0.0965 -2.7868 2.3796
H -1.1548 1.0539 -0.6292
C 0.9450 1.4920 -0.7380
SMILES: C[S@@](=O)/C=C\[C@H](C=O)C(N)=O

46
C19H24N2O
C -0.2787 -0.7166 -4.5727
C -0.3127 2.4399 5.8240
H -2.1942 -1.9387 -2.9899
H 2.6338 2.1852 -1.3820
C 0.3158 0.2068 -2.2863
C -1.8362 1.1071 1.5419
C 0.0323 -0.5036 2.0691
H 1.8217 -1.2387 -4.2995
H -1.2711 2.0069 6.1029
H 1.3377 1.4814 0.6231
H 2.3995 -0.4229 4.3963
C 1.7613 -0.6008 3.5498
C -0.9297 -0.4132 -0.2219
C 0.5201 0.0271 3.2481
H 0.8954 -1.9284 0.7931
H 1.8798 1.2242 -3.5482
H -0.4944 3.2821 5.1591
H -2.7251 1.2286 0.9246
C 0.5514 1.4077 5.1437
H -2.3693 -0.6478 -5.1643
C 0.1239 0.3088 -0.8631
H 0.7490 -2.6168 -4.5376
C -0.5331 -0.6172 -3.0878
N 1.8472 1.5661 -1.4465
H 0.7307 0.5529 5.8023
H 2.8210 -2.1777 2.3828
C -1.5204 -1.3021 -2.4335
C 0.9490 -1.5902 -4.8476
H -2.1101 1.1998 2.5894
C -1.4726 -1.2327 -5.3647
H -1.2611 -1.1840 -6.4326
O -0.1329 0.9783 3.9793
C -1.7098 -1.2047 -1.0197
H -1.1399 1.9097 1.3026
H 0.1790 2.8060 6.7240
H 1.5224 1.8291 4.8656
C -1.2086 -0.2613 1.2571
H -1.9517 -1.0234 1.5161
C 1.4008 1.0109 -2.6103
C 1.9954 -1.5083 2.5416
C 1.1045 1.1641 -0.3774
H -1.6832 -2.2746 -5.1208
H 1.1869 -1.5957 -5.9120
H -0.0554 0.2963 -4.9243
N 0.9488 -1.4512 1.6747
H -2.5173 -1.7686 -0.5685
SMILES: CCOc1cc[nH]c1[C@@H](C)c1ccc(C(C)C)c2c[nH]cc12

31
C15H9F3N2O2
C -0.9798 0.8074 -0.8547
H -2.7862 -0.2863 2.1469
F 2.2896 -0.0808 -3.6049
H -3.3603 1.4867 -1.7280
H -1.8115 2.4489 1.1526
C 1.9672 -0.3133 -1.2836
H 3.6614 -1.9650 1.7048
H -3.4736 2.0093 1.8375
F 0.2657 -0.1393 -2.9125
H -3.5451 -0.0929 -2.5445
C -0.7499 -0.0819 1.3964
H 3.8342 -0.7487 -2.1988
H -2.2895 1.0630 -3.0784
F 1.4858 1.6104 -2.5680
C 1.4970 0.2800 -2.5900
C 1.8534 -1.0217 1.0065
C -0.1427 0.0836 0.1614
O -0.8249 1.9606 -1.1576
C 3.2512 -0.8072 -1.2935
H 1.7485 -1.7133 3.0448
C -2.4798 1.6985 1.5506
O -1.9530 0.0219 -1.3151
C -2.8449 0.6718 -2.2307
C -0.7016 -0.9577 3.7066
N 3.8804 -1.3881 -0.2431
C 3.1824 -1.4900 0.8553
N -1.2193 -1.1269 4.7286
C -2.1031 0.4282 1.7028
C 1.1908 -0.3837 -0.0771
C -0.0602 -0.7614 2.4384
C 1.2177 -1.2123 2.2472
SMILES: C=Cc1c(C#N)cc2cncc(C(F)(F)F)c2c1C(=O)OC

21
C7H9N3O2
H -1.6119 -3.1122 1.7293
N 0.4106 -0.3984 -0.9862
C 3.0147 2.6575 -1.8447
H -2.2066 -3.1629 0.0802
C -0.0295 0.5044 1.1767
N -3.3567 -2.0419 1.4074
H 2.4888 3.6083 -1.8295
H 0.1568 1.2806 1.9052
H -0.6214 -2.1314 -1.4009
H -3.8215 -1.5197 0.6758
O 1.7693 2.5464 0.4552
C 1.5536 1.6656 -0.3421
C -2.0597 -2.5085 0.9388
H 3.3959 2.4433 -2.8359
C -1.0903 -1.4119 0.5774
H -3.2152 -1.3965 2.1745
H 3.8207 2.6843 -1.1165
N -0.8806 -0.4658 1.4987
C 0.6138 0.5373 -0.0600
O 2.1109 1.5868 -1.5463
C -0.4418 -1.3654 -0.6571
SMILES: COC(=O)c1cnc(CN)cn1